# Bond dissociation enthalpies (calculated, gas phase, 298.15 K, from a machine-learned potential, ±0.5 kcal/mol)

## CCC(O)C=CC(=O)NC(C)=O

| bond | radicals formed | bond dissociation enthalpy (kcal/mol) |
| --- | --- | --- |
| C-C | methyl radical ([CH3]) + [CH2]C(O)C=CC(=O)NC(C)=O | 91.0 |
| C-C | ethyl radical ([CH2]C) + CC(=O)NC(=O)C=C[CH]O | 67.7 |
| C-O | CC[CH]C=CC(=O)NC(C)=O + hydroxyl radical ([OH]) | 79.9 |
| C-C | CC[CH]O + [CH]=CC(=O)NC(C)=O | 100.3 |
| C-C | [CH]=CC(O)CC + CC(=O)N[C]=O | 100.1 |
| C-N | CCC(O)C=C[C]=O + CC([NH])=O | 100.5 |
| C-N | CCC(O)C=CC([NH])=O + acetyl radical (C[C]=O) | 100.1 |
| C-C | CCC(O)C=CC(=O)N[C]=O + methyl radical ([CH3]) | 90.8 |
| C-H | [CH2]CC(O)C=CC(=O)NC(C)=O + hydrogen atom ([H]) | 100.8 |
| C-H | C[CH]C(O)C=CC(=O)NC(C)=O + hydrogen atom ([H]) | 99.3 |
| C-H | CC[C](O)C=CC(=O)NC(C)=O + hydrogen atom ([H]) | 67.9 |
| O-H | CCC([O])C=CC(=O)NC(C)=O + hydrogen atom ([H]) | 106.6 |
| C-H | CCC(O)[C]=CC(=O)NC(C)=O + hydrogen atom ([H]) | 107.6 |
| C-H | CCC(O)C=[C]C(=O)NC(C)=O + hydrogen atom ([H]) | 109.7 |
| N-H | CCC(O)C=CC(=O)[N]C(C)=O + hydrogen atom ([H]) | 115.3 |
| C-H | [CH2]C(=O)NC(=O)C=CC(O)CC + hydrogen atom ([H]) | 97.7 |

## CN(C)C(=O)C=CC(O)C(=O)O

| bond | radicals formed | bond dissociation enthalpy (kcal/mol) |
| --- | --- | --- |
| C-N | methyl radical ([CH3]) + C[N]C(=O)C=CC(O)C(=O)O | 91.5 |
| C-N | C[N]C + O=[C]C=CC(O)C(=O)O | 95.9 |
| C-C | CN(C)[C]=O + [CH]=CC(O)C(=O)O | 103.7 |
| C-C | [CH]=CC(=O)N(C)C + O=C(O)[CH]O | 93.7 |
| C-O | CN(C)C(=O)C=C[CH]C(=O)O + hydroxyl radical ([OH]) | 82.2 |
| C-C | CN(C)C(=O)C=C[CH]O + O=[C]O | 67.8 |
| C-O | CN(C)C(=O)C=CC(O)[C]=O + hydroxyl radical ([OH]) | 115.3 |
| C-H | [CH2]N(C)C(=O)C=CC(O)C(=O)O + hydrogen atom ([H]) | 93.4 |
| C-H | CN(C)C(=O)[C]=CC(O)C(=O)O + hydrogen atom ([H]) | 107.7 |
| C-H | CN(C)C(=O)C=[C]C(O)C(=O)O + hydrogen atom ([H]) | 110.5 |
| C-H | CN(C)C(=O)C=C[C](O)C(=O)O + hydrogen atom ([H]) | 72.2 |
| O-H | CN(C)C(=O)C=CC([O])C(=O)O + hydrogen atom ([H]) | 113.2 |
| O-H | CN(C)C(=O)C=CC(O)C([O])=O + hydrogen atom ([H]) | 115.4 |